**Conformers (computed, gas phase, atoms numbered as in the SMILES, hydrogens last, ±0.4 kJ/mol)**

**N#CC[C@@H]1C=CCC[C@@H]1CCl**

conformer: shape | energy above the lowest (kJ/mol)
1: C2-C3-C4-C5 66°; C8-C9-C10-Cl11 177° | 0.0
2: C2-C3-C4-C5 -54°; C8-C9-C10-Cl11 -180° | 1.5
3: C2-C3-C4-C5 -65°; C8-C9-C10-Cl11 58° | 5.6
4: C2-C3-C4-C5 -158°; C8-C9-C10-Cl11 66° | 6.2
5: C2-C3-C4-C5 65°; C8-C9-C10-Cl11 68° | 7.5

**N#CC[C@@H]1C=CCC[C@@H]1F**

1: C2-C3-C4-C5 -175° | 0.0
2: C2-C3-C4-C5 54° | 4.6
3: C2-C3-C4-C5 -157° | 10.6
4: C2-C3-C4-C5 49° | 11.2

**N#CC[C@@H]1C=CCC[C@@H]1N**

1: C2-C3-C4-C5 -61°; C8-C9-N10-H21 172° | 0.0
2: C2-C3-C4-C5 66°; C8-C9-N10-H21 71° | 3.0
3: C2-C3-C4-C5 -63°; C8-C9-N10-H21 -74° | 3.5
4: C2-C3-C4-C5 -57°; C8-C9-N10-H21 -42° | 3.8
5: C2-C3-C4-C5 52°; C8-C9-N10-H21 -75° | 5.7

**N#CC[C@@H]1C=CCC[C@@H]1c1ccc([N+](=O)[O-])cc1**

1: C2-C3-C4-C5 65°; C8-C9-C10-C11 -28°; C12-C13-N14-O15 -178° | 0.0
2: C2-C3-C4-C5 -178°; C8-C9-C10-C11 104°; C12-C13-N14-O15 1° | 1.3
3: C2-C3-C4-C5 -57°; C8-C9-C10-C11 -21°; C12-C13-N14-O15 -180° | 1.4
4: C2-C3-C4-C5 -62°; C8-C9-C10-C11 99°; C12-C13-N14-O15 -180° | 4.4